**Bond strengths (computed, isolated molecules, 298.15 K, machine-learned potential, ±0.4 kcal/mol)**

OB(O)C=CC1CCC1

bond: radicals formed, bond dissociation enthalpy (kcal/mol)
- C-H: OB(O)C=C[C]1CCC1 + [H] (hydrogen atom), 82.6
- C-C: [CH]=CB(O)O + [CH]1CCC1, 100.1
- C-H: OB(O)C=CC1C[CH]C1 + [H] (hydrogen atom), 100.7
- C-H: OB(O)C=CC1[CH]CC1 + [H] (hydrogen atom), 100.8
- C-H: OB(O)[C]=CC1CCC1 + [H] (hydrogen atom), 104.4
- C-H: OB(O)C=[C]C1CCC1 + [H] (hydrogen atom), 105.6
- O-H: [O]B(O)C=CC1CCC1 + [H] (hydrogen atom), 114.7
- C-B: O[B]O + [CH]=CC1CCC1, 116.3
- B-O: [OH] (hydroxyl radical) + O[B]C=CC1CCC1, 147.6

OB(O)C=CC1CO1

- C-H: OB(O)C=C[C]1CO1 + [H] (hydrogen atom), 91.2
- C-H: OB(O)C=CC1[CH]O1 + [H] (hydrogen atom), 104.1
- C-H: OB(O)C=[C]C1CO1 + [H] (hydrogen atom), 104.2
- C-H: OB(O)[C]=CC1CO1 + [H] (hydrogen atom), 105.8
- C-C: [CH]=CB(O)O + [CH]1CO1, 106.6
- O-H: [O]B(O)C=CC1CO1 + [H] (hydrogen atom), 116.0
- C-B: O[B]O + [CH]=CC1CO1, 118.1
- B-O: [OH] (hydroxyl radical) + O[B]C=CC1CO1, 149.5

OB(O)C=CCF

- C-H: OB(O)C=C[CH]F + [H] (hydrogen atom), 82.2
- C-F: [CH2]C=CB(O)O + [F] (fluorine atom), 95.0
- C-C: [CH]=CB(O)O + [CH2]F, 99.3
- C-H: OB(O)[C]=CCF + [H] (hydrogen atom), 104.2
- C-H: OB(O)C=[C]CF + [H] (hydrogen atom), 104.9
- O-H: [O]B(O)C=CCF + [H] (hydrogen atom), 115.1
- C-B: O[B]O + [CH]=CCF, 115.9
- B-O: [OH] (hydroxyl radical) + O[B]C=CCF, 147.9

OB(O)C=CS

- S-H: OB(O)C=C[S] + [H] (hydrogen atom), 80.1
- C-S: [CH]=CB(O)O + [SH] (sulfanyl radical), 85.9
- C-H: OB(O)C=[C]S + [H] (hydrogen atom), 103.1
- C-H: OB(O)[C]=CS + [H] (hydrogen atom), 106.2
- O-H: [O]B(O)C=CS + [H] (hydrogen atom), 112.7
- C-B: O[B]O + [CH]=CS, 117.7
- B-O: [OH] (hydroxyl radical) + O[B]C=CS, 148.9

OC=CBr

- C-Br: [CH]=CO + [Br] (bromine atom), 83.6
- O-H: [O]C=CBr + [H] (hydrogen atom), 84.8
- C-O: [OH] (hydroxyl radical) + [CH]=CBr, 110.4
- C-H: O[C]=CBr + [H] (hydrogen atom), 111.5
- C-H: OC=[C]Br + [H] (hydrogen atom), 113.6

OC=CC(F)(F)F

- O-H: [O]C=CC(F)(F)F + [H] (hydrogen atom), 90.1
- C-H: O[C]=CC(F)(F)F + [H] (hydrogen atom), 111.0
- C-C: [CH]=CO + F[C](F)F, 111.6
- C-O: [OH] (hydroxyl radical) + [CH]=CC(F)(F)F, 112.1
- C-H: OC=[C]C(F)(F)F + [H] (hydrogen atom), 116.2
- C-F: OC=C[C](F)F + [F] (fluorine atom), 117.5

OC=CC(F)F

- O-H: [O]C=CC(F)F + [H] (hydrogen atom), 87.6
- C-H: OC=C[C](F)F + [H] (hydrogen atom), 92.0
- C-F: OC=C[CH]F + [F] (fluorine atom), 104.5
- C-C: [CH]=CO + F[CH]F, 107.0
- C-H: O[C]=CC(F)F + [H] (hydrogen atom), 109.9
- C-O: [OH] (hydroxyl radical) + [CH]=CC(F)F, 110.9
- C-H: OC=[C]C(F)F + [H] (hydrogen atom), 114.4

OC=CC1CC1

- O-H: [O]C=CC1CC1 + [H] (hydrogen atom), 79.8
- C-H: OC=C[C]1CC1 + [H] (hydrogen atom), 93.5
- C-H: OC=CC1[CH]C1 + [H] (hydrogen atom), 109.0
- C-H: OC=[C]C1CC1 + [H] (hydrogen atom), 109.3
- C-O: [OH] (hydroxyl radical) + [CH]=CC1CC1, 109.5
- C-H: O[C]=CC1CC1 + [H] (hydrogen atom), 110.7
- C-C: [CH]=CO + [CH]1CC1, 112.1